Calculated positions (Å), relaxed molecules. Atoms in no particular order

atom x y z
H1 -1.509 1.694 -1.236
C2 0.246 -2.212 -1.802
H3 -0.104 2.037 2.962
S4 1.069 0.171 -2.228
C5 -0.335 -0.039 -1.242
C6 1.217 -1.515 -2.463
F7 -0.121 0.122 3.556
C8 -0.758 1.538 0.612
N9 -0.985 1.057 -0.659
H10 2.006 -1.905 -3.083
H11 0.169 -3.288 -1.824
O12 -1.254 2.572 1.006
N13 0.060 0.745 1.383
F14 1.682 1.122 2.914
H15 -1.497 -1.699 -0.520
C16 0.341 1.082 2.712
C17 -0.651 -1.363 -1.100
H18 0.423 -0.119 1.016

Bonds of each atom but hydrogen, with their lengths:
C2: C6 1.366, H11 1.079, C17 1.421
S4: C5 1.728, C6 1.709
C5: S4 1.728, N9 1.401, C17 1.369
C6: C2 1.366, S4 1.709, H10 1.077
F7: C16 1.359
C8: N9 1.378, O12 1.213, N13 1.376
N9: H1 1.007, C5 1.401, C8 1.378
O12: C8 1.213
N13: C8 1.376, C16 1.400, H18 1.006
F14: C16 1.357
C16: H3 1.083, F7 1.359, N13 1.400, F14 1.357
C17: C2 1.421, C5 1.369, H15 1.079

Double bond: C8=O12
Aromatic bonds: C2:C6, C2:C17, S4:C5, S4:C6, C5:C17

SMILES: O=C(Nc1cccs1)NC(F)F

Atoms in the order of the SMILES: O12, C8, N9, C5, C17, C2, C6, S4, N13, C16, F7, F14

atom x y z
C1 0.678 1.045 1.187
H2 2.302 2.399 2.003
C3 0.228 -0.690 -0.493
H4 1.028 -1.331 -0.123
H5 -0.731 -0.497 1.413
O6 -1.750 -0.796 -1.647
H7 -1.176 0.749 0.253
H8 -1.674 -1.133 -2.547
O9 -0.726 -1.603 -1.000
H10 0.615 -0.061 -1.296
C11 1.549 1.760 1.614
C12 -0.343 0.160 0.635

Bonds of each atom but hydrogen, with their lengths:
C1: C11 1.205, C12 1.460
C3: H4 1.090, O9 1.414, H10 1.091, C12 1.523
O6: H8 0.964, O9 1.455
O9: C3 1.414, O6 1.455
C11: C1 1.205, H2 1.061
C12: C1 1.460, C3 1.523, H5 1.090, H7 1.089

Triple bond: C1#C11

SMILES: C#CCCOO

Atoms in the order of the SMILES: C11, C1, C12, C3, O9, O6

atom x y z
C1 0.842 -0.357 -1.335
O2 0.483 -0.829 -3.929
H3 -0.164 2.194 -4.117
H4 1.195 0.964 0.266
C5 -0.299 1.636 2.781
H6 -1.825 -2.884 2.179
C7 0.628 1.520 -4.436
H8 0.140 -1.590 3.143
H9 0.478 1.224 -5.468
H10 -1.519 -0.240 0.975
H11 1.574 2.047 -4.328
H12 0.691 -1.351 -1.726
S13 1.250 -1.342 1.123
C14 0.630 0.304 -3.567
C15 0.392 0.505 2.933
N16 -1.841 -2.242 1.399
H17 1.329 0.524 3.478
H18 -1.232 1.675 2.237
H19 0.061 2.560 3.209
C20 1.059 -0.061 -0.054
H21 -1.191 -2.604 0.712
C22 0.008 -0.828 2.369
O23 0.826 0.660 -2.263
C24 -1.416 -0.919 1.823
H25 -2.101 -0.569 2.597

Bonds of each atom but hydrogen, with their lengths:
C1: H12 1.079, C20 1.333, O23 1.377
O2: C14 1.198
C5: C15 1.334, H18 1.081, H19 1.080
C7: H3 1.088, H9 1.084, H11 1.088, C14 1.495
S13: C20 1.750, C22 1.833
C14: O2 1.198, C7 1.495, O23 1.366
C15: C5 1.334, H17 1.084, C22 1.497
N16: H6 1.010, H21 1.013, C24 1.453
C20: C1 1.333, H4 1.082, S13 1.750
C22: H8 1.094, S13 1.833, C15 1.497, C24 1.528
O23: C1 1.377, C14 1.366
C24: H10 1.091, N16 1.453, C22 1.528, H25 1.091

Double bonds: C1=C20, O2=C14, C5=C15

C22 [C@@H]: H8, C24, S13 clockwise seen from C15
C20=C1 E: S13 and O23 on opposite sides

SMILES: C=C[C@@H](CN)S/C=C/OC(C)=O

Atoms in the order of the SMILES: C5, C15, C22, C24, N16, S13, C20, C1, O23, C14, C7, O2

atom x y z
H1 -2.548 -1.604 -0.668
C2 -1.160 -0.448 0.490
H3 1.800 0.740 -0.613
C4 0.424 -0.417 -1.778
H5 -2.202 -1.892 -3.043
C6 0.852 0.223 -0.629
N7 1.595 1.512 1.844
H8 -1.785 -0.460 1.373
C9 -1.595 -1.092 -0.661
C10 0.481 0.893 1.754
N11 1.836 2.176 3.034
H12 2.831 2.237 3.177
H13 -0.211 0.855 2.601
N14 -1.206 -1.770 -2.956
H15 1.391 1.736 3.833
H16 1.046 -0.406 -2.664
C17 -0.808 -1.081 -1.811
H18 -0.803 -1.424 -3.810
C19 0.064 0.218 0.527

Bonds of each atom but hydrogen, with their lengths:
C2: H8 1.082, C9 1.389, C19 1.394
C4: C6 1.383, H16 1.083, C17 1.400
C6: H3 1.080, C4 1.383, C19 1.399
N7: C10 1.278, N11 1.384
C9: H1 1.082, C2 1.389, C17 1.394
C10: N7 1.278, H13 1.094, C19 1.461
N11: N7 1.384, H12 1.007, H15 1.015
N14: H5 1.007, C17 1.394, H18 1.006
C17: C4 1.400, C9 1.394, N14 1.394
C19: C2 1.394, C6 1.399, C10 1.461

Double bond: N7=C10
Aromatic bonds: C2:C9, C2:C19, C4:C6, C4:C17, C6:C19, C9:C17

N7=C10 E: N11 and C19 on opposite sides

SMILES: N/N=C/c1ccc(N)cc1

Atoms in the order of the SMILES: N11, N7, C10, C19, C2, C9, C17, N14, C4, C6

atom x y z
H1 -1.263 -1.099 2.070
O2 -1.214 0.140 -0.243
S3 1.567 2.901 -0.901
H4 2.207 2.296 0.107
C5 0.319 1.620 -1.135
H6 0.004 1.300 0.981
H7 -0.728 -1.389 -1.465
C8 -0.758 -2.062 2.027
H9 -0.287 1.976 -1.967
H10 0.970 0.014 -2.483
H11 -1.359 2.131 0.193
H12 -1.413 -2.849 2.394
C13 0.838 0.208 -1.423
O14 0.459 -1.436 0.193
C15 -0.588 1.379 0.063
C16 -0.225 -0.698 -0.793
H17 1.791 0.037 -0.923
O18 -0.479 -2.427 0.688
H19 0.158 -2.041 2.618

Bonds of each atom but hydrogen, with their lengths:
O2: C15 1.421, C16 1.408
S3: H4 1.339, C5 1.804
C5: S3 1.804, H9 1.089, C13 1.532, C15 1.522
C8: H1 1.088, H12 1.088, O18 1.416, H19 1.090
C13: C5 1.532, H10 1.086, C16 1.532, H17 1.090
O14: C16 1.409, O18 1.452
C15: O2 1.421, C5 1.522, H6 1.095, H11 1.085
C16: O2 1.408, H7 1.087, C13 1.532, O14 1.409
O18: C8 1.416, O14 1.452

C5 [C@H]: H9, S3, C15 anticlockwise seen from C13

SMILES: COO[C@@H]1C[C@H](S)CO1

Atoms in the order of the SMILES: C8, O18, O14, C16, C13, C5, S3, C15, O2

atom x y z
C1 -0.927 -1.832 -2.132
C2 -0.626 -0.572 -1.443
C3 -0.785 -1.956 -3.586
C4 1.289 2.025 3.742
C5 -0.201 -0.514 -0.171
H6 -0.448 -1.097 -4.153
C7 0.548 0.768 1.790
C8 0.115 0.718 0.515
H9 -0.079 -1.437 0.387
H10 1.426 1.135 4.339
H11 -0.838 -2.735 -1.537
H12 -0.766 0.338 -2.018
O13 -2.076 -1.818 -2.996
Cl14 1.670 3.486 4.566
H15 0.749 2.932 1.933
H16 -0.578 -2.926 -4.018
H17 0.672 -0.157 2.344
C18 0.863 2.001 2.474
H19 -0.010 1.642 -0.039

Bonds of each atom but hydrogen, with their lengths:
C1: C2 1.467, C3 1.466, H11 1.085, O13 1.438
C2: C1 1.467, C5 1.342, H12 1.086
C3: C1 1.466, H6 1.083, O13 1.426, H16 1.082
C4: H10 1.080, Cl14 1.720, C18 1.338
C5: C2 1.342, C8 1.445, H9 1.085
C7: C8 1.347, H17 1.085, C18 1.445
C8: C5 1.445, C7 1.347, H19 1.085
O13: C1 1.438, C3 1.426
Cl14: C4 1.720
C18: C4 1.338, C7 1.445, H15 1.083

Double bonds: C2=C5, C4=C18, C7=C8

C4=C18 E: Cl14 and C7 on opposite sides
C7=C8 E: C18 and C5 on opposite sides
C5=C2 E: C8 and C1 on opposite sides

SMILES: Cl/C=C/C=C/C=C/[C@@H]1CO1

Atoms in the order of the SMILES: Cl14, C4, C18, C7, C8, C5, C2, C1, C3, O13